Computed deprotonation enthalpies (isolated molecules, 298.15 K, machine-learned potential, ±0.5 kcal/mol)

**OCC=NCBr**

ion formed: atom; deprotonation enthalpy (kcal/mol)
- [O-]CC=NCBr: O; 362.0

**C#CN1CCC(C=C)C1**

- [C-]#CN1CCC(C=C)C1: C; 381.0

**CC(=O)OC(C)CF**

- [CH2-]C(=O)OC(C)CF: C; 366.9

**O=C(CBr)C[N+](=O)[O-]**

- O=C([CH-][N+](=O)[O-])CBr: C; 323.5
- O=C([CH-]Br)C[N+](=O)[O-]: C; 341.6

**N#CC1CCN(CO)C1**

- N#CC1CCN(C[O-])C1: O; 361.4
- N#C[C-]1CCN(CO)C1: C; 370.3